Calculated isomers (gas phase, 298.15 K, from a machine-learned potential, ±0.011 eV):

**C15H22N2O2S**

isomer	enthalpy above the lowest of these (eV)
OCC[C@H]1C[C@H]2C[C@@H](S)[C@H](OCc3ccncn3)C[C@H]12	0.161
OCC[C@H]1C[C@H]2C[C@H](S)[C@H](OCc3ccncn3)C[C@@H]12	0.126
OCC[C@H]1C[C@H]2C[C@H](S)[C@@H](OCc3ccncn3)C[C@@H]12	0.000
OCC[C@H]1C[C@H]2C[C@H](S)[C@@H](OCc3ccncn3)C[C@H]12	0.275

**C9H13N**

isomer	enthalpy above the lowest of these (eV)
CC(C)/C(=C/C#N)C1CC1	0.049
CC(C)/C(=C\C#N)C1CC1	0.000